Computed electron affinities of radicals (gas phase, 298.15 K, from a machine-learned potential, ±1.9 kJ/mol):

radical: anion; electron affinity (kJ/mol)
- c1snc2c1[N]CC2: c1snc2c1[N-]CC2; 146
- C#CCC([NH])CCO: C#CCC([NH-])CCO; 178
- C#CCC(N)CC[O]: C#CCC(N)CC[O-]; 218
- [C]#CCC(N)CCO: [C-]#CCC(N)CCO; 306